Electron affinities of radicals (computed, isolated molecules, 298.15 K, from a machine-learned potential, ±0.4 kcal/mol)

| radical | anion | electron affinity (kcal/mol) |
| --- | --- | --- |
| C=C(C)C1OC1[S] | C=C(C)C1OC1[S-] | 57.9 |
| [CH2]C(=O)CCC#N | [CH2-]C(=O)CCC#N | 54.2 |
| CC(=O)[CH]CC#N | CC(=O)[CH-]CC#N | 54.1 |
| CC(=O)C[CH]C#N | CC(=O)C[CH-]C#N | 40.3 |
| O=C([CH]O)CO[N+](=O)[O-] | O=C([CH-]O)CO[N+](=O)[O-] | 46.5 |
| [O]CC(=O)CO[N+](=O)[O-] | O=C(C[O-])CO[N+](=O)[O-] | 66.9 |
| c1csc(C2C[N]2)c1 | c1csc(C2C[N-]2)c1 | 31.2 |
| CCc1ncc([NH])cn1 | CCc1ncc([NH-])cn1 | 47.4 |